## Reaction enthalpies from bond strengths, computed (gas phase, 298.15 K, bond dissociation enthalpies in kcal/mol, from a machine-learned potential, ±0.5 kcal/mol)

COC(=O)C1NC1[SiH3] + ClCl → O=C(OCCl)C1NC1[SiH3] + Cl: ΔH -27.8 kcal/mol
  broken: C-H in COC(=O)C1NC1[SiH3] 99.7, Cl-Cl in ClCl 57.8
  formed: C-Cl in O=C(OCCl)C1NC1[SiH3] 82.3, H-Cl in Cl 103.0

COC1NC1Br + CCl → C + COC1NC1(Cl)Br: ΔH -0.6 kcal/mol
  broken: H-C in COC1NC1Br 102.6, C-Cl in CCl 83.6
  formed: H-C in C 104.7, C-Cl in COC1NC1(Cl)Br 82.1

COC1NC1CF + S → FCS + COC1CN1: ΔH 7.9 kcal/mol
  broken: C-C in COC1NC1CF 97.7, S-H in S 90.9
  formed: C-S in FCS 75.8, C-H in COC1CN1 104.9

COCC1NC1C(C)=O + Br → CC(=O)Br + COCC1CN1: ΔH 4.4 kcal/mol
  broken: C-C in COCC1NC1C(C)=O 91.5, Br-H in Br 87.2
  formed: C-Br in CC(=O)Br 69.3, C-H in COCC1CN1 105.0

COCC1NC1CCl + [H][H] → CC1NC1CCl + CO: ΔH -16.1 kcal/mol
  broken: C-O in COCC1NC1CCl 83.1, H-H in [H][H] 104.1
  formed: C-H in CC1NC1CCl 98.6, O-H in CO 104.7